# Electron affinities of radicals, calculated (gas phase, 298.15 K, machine-learned potential, ±0.03 eV)

radical: anion | electron affinity (eV)
[NH]c1c[nH]c2cc(C(F)(F)F)ccc12: [NH-]c1c[nH]c2cc(C(F)(F)F)ccc12 | 1.402
NC1=C[N]c2cc(C(F)(F)F)ccc21: Nc1c[n-]c2cc(C(F)(F)F)ccc12 | 2.299